Conformers, calculated (gas phase, atoms numbered as in the SMILES, hydrogens last, from a machine-learned potential, ±0.4 kJ/mol):

**NC(=O)C1CNNC1**

conformer  shape                                energy above the lowest (kJ/mol)
1          H9-N1-C2-O3 -1°; N1-C2-C4-C5 111°    0.00
2          H9-N1-C2-O3 -5°; N1-C2-C4-C5 79°     0.33
3          H9-N1-C2-O3 0°; N1-C2-C4-C5 134°     10.88
4          H9-N1-C2-O3 -172°; N1-C2-C4-C5 -58°  26.89

**NC(=O)[C@H]1CO[C@@H](C#C[C@@H]2Cc3ccccc32)OC1**

conformer  shape                                                                                                     energy above the lowest (kJ/mol)
1          H20-N1-C2-O3 165°; N1-C2-C4-C5 -26°; C2 on C4 axial; C8 on C7 equatorial; hydrogen bond N1-H···O6 2.11 Å  0.00
2          H20-N1-C2-O3 9°; N1-C2-C4-C5 -25°; C2 on C4 axial; C8 on C7 equatorial; hydrogen bond N1-H···O6 2.11 Å    0.16
3          H20-N1-C2-O3 -13°; N1-C2-C4-C5 -120°; hydrogen bond N1-H···O18 2.17 Å                                     9.07
4          H20-N1-C2-O3 -4°; N1-C2-C4-C5 -79°; hydrogen bond N1-H···O18 2.14 Å                                       16.30
5          H20-N1-C2-O3 -4°; N1-C2-C4-C5 -78°; hydrogen bond N1-H···O18 2.16 Å                                       16.93

**NC(=O)[C@@H]1CO[C@@H]2C[C@@H]3C[C@H](CNc4ccccc4)C[C@@H]3[C@@H]21**

conformer  shape                                                                                                                                                                   energy above the lowest (kJ/mol)
1          H23-N1-C2-O3 -180°; N1-C2-C4-C5 37°; C10-C11-C12-N13 -52°; C11-C12-N13-C14 88°; C12-N13-C14-C15 -172°; hydrogen bond N1-H···O6 2.09 Å; hydrogen bond N13-H···O3 2.13 Å  0.00
2          H23-N1-C2-O3 -1°; N1-C2-C4-C5 34°; C10-C11-C12-N13 -55°; C11-C12-N13-C14 -179°; C12-N13-C14-C15 -18°; hydrogen bond N1-H···O6 2.09 Å; hydrogen bond N13-H···O3 2.03 Å   7.19
3          H23-N1-C2-O3 170°; N1-C2-C4-C5 179°; C10-C11-C12-N13 -173°; C11-C12-N13-C14 -60°; C12-N13-C14-C15 153°                                                                  8.37
4          H23-N1-C2-O3 180°; N1-C2-C4-C5 35°; C10-C11-C12-N13 -179°; C11-C12-N13-C14 -64°; C12-N13-C14-C15 -26°; hydrogen bond N1-H···O6 2.10 Å                                   12.39
5          H23-N1-C2-O3 178°; N1-C2-C4-C5 35°; C10-C11-C12-N13 -178°; C11-C12-N13-C14 -62°; C12-N13-C14-C15 152°; hydrogen bond N1-H···O6 2.09 Å                                   12.41